Deprotonation enthalpy by substituent, calculated (isolated molecules, 298.15 K, ±2 kJ/mol)

substituent: molecule | product | deprotonation enthalpy (kJ/mol)
- nitro: O=[N+]([O-])CC#CCF | O=[N+]([O-])[CH-]C#CCF | 1397
- formyl: O=CCC#CCF | O=C[CH-]C#CCF | 1422
- carboxy: O=C(O)CC#CCF | O=C(O)[CH-]C#CCF | 1431
- cyano: N#CCC#CCF | N#C[CH-]C#CCF | 1432
- methylsulfonyl: CS(=O)(=O)CC#CCF | CS(=O)(=O)[CH-]C#CCF | 1435
- acetyl: CC(=O)CC#CCF | CC(=O)[CH-]C#CCF | 1436
- methoxycarbonyl: COC(=O)CC#CCF | COC(=O)[CH-]C#CCF | 1450
- carbamoyl: NC(=O)CC#CCF | NC(=O)[CH-]C#CCF | 1460